Electron affinities of radicals (calculated, gas phase, 298.15 K, machine-learned potential, ±0.02 eV)

radical,anion,electron affinity (eV)
C=CC1C[C](S(C)(=O)=O)CO1,C=CC1C[C-](S(C)(=O)=O)CO1,2.178
[CH2]S(=O)(=O)C1COC(C=C)C1,C=CC1CC(S([CH2-])(=O)=O)CO1,2.437
C=CC1CC([S])CO1,C=CC1CC([S-])CO1,2.405